Bond strengths (computed, isolated molecules, 298.15 K, machine-learned potential, ±0.6 kcal/mol)

**CCOC1CC(C)CC1Oc1ccc2nncnc2c1**

{"bond": "C-H", "radicals_formed": "CCOC1CC(C)CC1Oc1[c]c2ncnnc2cc1 + hydrogen atom, [H]", "bond_dissociation_enthalpy_kcal_per_mol": 115.7}
{"bond": "C-H", "radicals_formed": "CCOC1CC(C)CC1Oc1c[c]c2nncnc2c1 + hydrogen atom, [H]", "bond_dissociation_enthalpy_kcal_per_mol": 115.2}
{"bond": "C-H", "radicals_formed": "CCOC1CC(C)CC1Oc1[c]cc2nncnc2c1 + hydrogen atom, [H]", "bond_dissociation_enthalpy_kcal_per_mol": 114.9}
{"bond": "C-H", "radicals_formed": "CCOC1CC(C)CC1Oc1ccc2nn[c]nc2c1 + hydrogen atom, [H]", "bond_dissociation_enthalpy_kcal_per_mol": 109.9}
{"bond": "C-O", "radicals_formed": "CCOC1CC(C)CC1[O] + [c]1ccc2nncnc2c1", "bond_dissociation_enthalpy_kcal_per_mol": 104.9}
{"bond": "C-H", "radicals_formed": "[CH2]COC1CC(C)CC1Oc1ccc2nncnc2c1 + hydrogen atom, [H]", "bond_dissociation_enthalpy_kcal_per_mol": 102.8}
{"bond": "C-H", "radicals_formed": "[CH2]C1CC(OCC)C(Oc2ccc3nncnc3c2)C1 + hydrogen atom, [H]", "bond_dissociation_enthalpy_kcal_per_mol": 101.7}
{"bond": "C-H", "radicals_formed": "CCOC1[CH]C(C)CC1Oc1ccc2nncnc2c1 + hydrogen atom, [H]", "bond_dissociation_enthalpy_kcal_per_mol": 99.9}
{"bond": "C-H", "radicals_formed": "CCOC1CC(C)[CH]C1Oc1ccc2nncnc2c1 + hydrogen atom, [H]", "bond_dissociation_enthalpy_kcal_per_mol": 99.6}
{"bond": "C-H", "radicals_formed": "CCOC1C[C](C)CC1Oc1ccc2nncnc2c1 + hydrogen atom, [H]", "bond_dissociation_enthalpy_kcal_per_mol": 97.3}
{"bond": "C-H", "radicals_formed": "CCOC1CC(C)C[C]1Oc1ccc2nncnc2c1 + hydrogen atom, [H]", "bond_dissociation_enthalpy_kcal_per_mol": 97.1}
{"bond": "C-H", "radicals_formed": "C[CH]OC1CC(C)CC1Oc1ccc2nncnc2c1 + hydrogen atom, [H]", "bond_dissociation_enthalpy_kcal_per_mol": 95.2}
{"bond": "C-H", "radicals_formed": "CCO[C]1CC(C)CC1Oc1ccc2nncnc2c1 + hydrogen atom, [H]", "bond_dissociation_enthalpy_kcal_per_mol": 94.1}
{"bond": "C-C", "radicals_formed": "CCOC1C[CH]CC1Oc1ccc2nncnc2c1 + methyl radical, [CH3]", "bond_dissociation_enthalpy_kcal_per_mol": 89.9}
{"bond": "C-C", "radicals_formed": "methyl radical, [CH3] + [CH2]OC1CC(C)CC1Oc1ccc2nncnc2c1", "bond_dissociation_enthalpy_kcal_per_mol": 87.9}
{"bond": "C-O", "radicals_formed": "ethyl radical, [CH2]C + CC1CC([O])C(Oc2ccc3nncnc3c2)C1", "bond_dissociation_enthalpy_kcal_per_mol": 87.1}
{"bond": "C-O", "radicals_formed": "CC[O] + CC1C[CH]C(Oc2ccc3nncnc3c2)C1", "bond_dissociation_enthalpy_kcal_per_mol": 86.0}
{"bond": "C-O", "radicals_formed": "CCOC1[CH]CC(C)C1 + [O]c1ccc2nncnc2c1", "bond_dissociation_enthalpy_kcal_per_mol": 72.3}

**CC(C)(C)Cc1cccc(N=[N+]=[N-])c1**

{"bond": "C-H", "radicals_formed": "CC(C)(C)Cc1cc[c]c(N=[N+]=[N-])c1 + hydrogen atom, [H]", "bond_dissociation_enthalpy_kcal_per_mol": 114.0}
{"bond": "C-H", "radicals_formed": "CC(C)(C)Cc1[c]c(N=[N+]=[N-])ccc1 + hydrogen atom, [H]", "bond_dissociation_enthalpy_kcal_per_mol": 113.3}
{"bond": "C-H", "radicals_formed": "CC(C)(C)Cc1[c]ccc(N=[N+]=[N-])c1 + hydrogen atom, [H]", "bond_dissociation_enthalpy_kcal_per_mol": 113.3}
{"bond": "C-H", "radicals_formed": "CC(C)(C)Cc1c[c]cc(N=[N+]=[N-])c1 + hydrogen atom, [H]", "bond_dissociation_enthalpy_kcal_per_mol": 112.7}
{"bond": "C-C", "radicals_formed": "[CH2]C(C)(C)C + [N-]=[N+]=Nc1c[c]ccc1", "bond_dissociation_enthalpy_kcal_per_mol": 104.0}
{"bond": "C-H", "radicals_formed": "[CH2]C(C)(C)Cc1cccc(N=[N+]=[N-])c1 + hydrogen atom, [H]", "bond_dissociation_enthalpy_kcal_per_mol": 102.1}
{"bond": "C-H", "radicals_formed": "CC(C)(C)[CH]c1cccc(N=[N+]=[N-])c1 + hydrogen atom, [H]", "bond_dissociation_enthalpy_kcal_per_mol": 91.3}
{"bond": "C-N", "radicals_formed": "CC(C)(C)Cc1c[c]ccc1 + [N]=[N+]=[N-]", "bond_dissociation_enthalpy_kcal_per_mol": 88.6}
{"bond": "C-C", "radicals_formed": "methyl radical, [CH3] + C[C](C)Cc1cccc(N=[N+]=[N-])c1", "bond_dissociation_enthalpy_kcal_per_mol": 87.5}
{"bond": "C-C", "radicals_formed": "tert-butyl radical, C[C](C)C + [CH2]c1cccc(N=[N+]=[N-])c1", "bond_dissociation_enthalpy_kcal_per_mol": 75.4}